Conformers, computed (isolated molecules, atoms numbered as in the SMILES, hydrogens last, machine-learned potential, ±0.4 kJ/mol)

**CCOc1nc(C#CN)c([P@](CCl)C/C=N/OC(F)F)nc1F**

conformer: shape, relative energy (kJ/mol)
- 1: C1-C2-O3-C4 179°; C2-O3-C4-N5 1°; C6-C10-P11-C12 -69°; C10-P11-C12-Cl13 -44°; C10-P11-C14-C15 180°, 0.00
- 2: C1-C2-O3-C4 80°; C2-O3-C4-N5 3°; C6-C10-P11-C12 -73°; C10-P11-C12-Cl13 -53°; C10-P11-C14-C15 174°, 3.03
- 3: C1-C2-O3-C4 -81°; C2-O3-C4-N5 -1°; C6-C10-P11-C12 -72°; C10-P11-C12-Cl13 -49°; C10-P11-C14-C15 -78°, 3.08
- 4: C1-C2-O3-C4 180°; C2-O3-C4-N5 1°; C6-C10-P11-C12 -72°; C10-P11-C12-Cl13 -49°; C10-P11-C14-C15 -79°, 3.69
- 5: C1-C2-O3-C4 -79°; C2-O3-C4-N5 -3°; C6-C10-P11-C12 -135°; C10-P11-C12-Cl13 -169°; C10-P11-C14-C15 -73°, 5.28

**CCOc1nc(C#CN)c([P@](CCl)C/C=N\OC(F)F)nc1F**

- 1: C1-C2-O3-C4 -178°; C2-O3-C4-N5 -5°; C6-C10-P11-C12 179°; C10-P11-C12-Cl13 -165°; C10-P11-C14-C15 60°, 0.00
- 2: C1-C2-O3-C4 -179°; C2-O3-C4-N5 0°; C6-C10-P11-C12 -175°; C10-P11-C12-Cl13 -175°; C10-P11-C14-C15 -85°, 3.48
- 3: C1-C2-O3-C4 -179°; C2-O3-C4-N5 0°; C6-C10-P11-C12 -74°; C10-P11-C12-Cl13 -49°; C10-P11-C14-C15 -77°, 7.77
- 4: C1-C2-O3-C4 80°; C2-O3-C4-N5 2°; C6-C10-P11-C12 -70°; C10-P11-C12-Cl13 -43°; C10-P11-C14-C15 -174°, 9.82
- 5: C1-C2-O3-C4 81°; C2-O3-C4-N5 2°; C6-C10-P11-C12 -71°; C10-P11-C12-Cl13 -44°; C10-P11-C14-C15 -171°, 12.47

**CCOc1nc(/C(=N/O)C(N)=O)c2c(n1)[C@H](NN)N2**

- 1: C1-C2-O3-C4 -79°; C2-O3-C4-N5 -1°; N5-C6-C7-N8 11°; C7-N8-O9-H25 178°; C6-C7-C10-N11 -142°; hydrogen bond N11-H···O9 2.05 Å; hydrogen bond N19-H···O12 2.24 Å, 0.00
- 2: C1-C2-O3-C4 179°; C2-O3-C4-N5 -179°; N5-C6-C7-N8 -160°; C7-N8-O9-H25 177°; C6-C7-C10-N11 -118°, 3.23
- 3: C1-C2-O3-C4 180°; C2-O3-C4-N5 0°; N5-C6-C7-N8 -11°; C7-N8-O9-H25 -178°; C6-C7-C10-N11 140°; hydrogen bond N11-H···O9 2.07 Å; hydrogen bond N19-H···O12 2.26 Å, 9.48
- 4: C1-C2-O3-C4 -180°; C2-O3-C4-N5 -179°; N5-C6-C7-N8 -158°; C7-N8-O9-H25 177°; C6-C7-C10-N11 -118°, 10.42
- 5: C1-C2-O3-C4 179°; C2-O3-C4-N5 -180°; N5-C6-C7-N8 -24°; C7-N8-O9-H25 -179°; C6-C7-C10-N11 155°; hydrogen bond N11-H···O9 1.96 Å; hydrogen bond N19-H···O12 2.30 Å, 13.94

**CCOc1nc(/C(=N\O)C(N)=O)c2c(n1)[C@H](NN)N2**

- 1: C1-C2-O3-C4 178°; C2-O3-C4-N5 1°; N5-C6-C7-N8 12°; C7-N8-O9-H25 -5°; C6-C7-C10-N11 -168°; hydrogen bond O9-H···N5 1.68 Å; hydrogen bond N19-H···O12 2.16 Å, 0.00
- 2: C1-C2-O3-C4 -81°; C2-O3-C4-N5 177°; N5-C6-C7-N8 12°; C7-N8-O9-H25 -5°; C6-C7-C10-N11 -167°; hydrogen bond O9-H···N5 1.68 Å; hydrogen bond N19-H···O12 2.19 Å, 6.56
- 3: C1-C2-O3-C4 -80°; C2-O3-C4-N5 177°; N5-C6-C7-N8 12°; C7-N8-O9-H25 -5°; C6-C7-C10-N11 -168°; hydrogen bond O9-H···N5 1.68 Å; hydrogen bond N19-H···O12 2.18 Å, 8.87
- 4: C1-C2-O3-C4 178°; C2-O3-C4-N5 1°; N5-C6-C7-N8 11°; C7-N8-O9-H25 -5°; C6-C7-C10-N11 -169°; hydrogen bond O9-H···N5 1.68 Å; hydrogen bond N19-H···O12 2.17 Å, 10.02
- 5: C1-C2-O3-C4 -79°; C2-O3-C4-N5 176°; N5-C6-C7-N8 11°; C7-N8-O9-H25 -5°; C6-C7-C10-N11 -168°; hydrogen bond O9-H···N5 1.68 Å; hydrogen bond N19-H···O12 2.19 Å, 14.65

**CCOc1nc(/C(=N\c2nnnn2C#N)NN)ns1**

- 1: C1-C2-O3-C4 -81°; C2-O3-C4-N5 2°; N5-C6-C7-N8 -16°; C7-N8-C9-N10 -83°; C6-C7-N16-N17 174°, 0.00
- 2: C1-C2-O3-C4 -80°; C2-O3-C4-N5 -7°; N5-C6-C7-N8 15°; C7-N8-C9-N10 85°; C6-C7-N16-N17 -175°, 0.18
- 3: C1-C2-O3-C4 179°; C2-O3-C4-N5 2°; N5-C6-C7-N8 -18°; C7-N8-C9-N10 -81°; C6-C7-N16-N17 174°, 0.78

**CCOc1nc(C(=O)[C@H]2C[C@H]3CCCCC[C@@H]3N2)c[nH]1**

- 1: C1-C2-O3-C4 -180°; C2-O3-C4-N5 0°; N5-C6-C7-O8 -178°; C6-C7-C9-C10 67°, 0.00
- 2: C1-C2-O3-C4 -80°; C2-O3-C4-N5 -1°; N5-C6-C7-O8 -175°; C6-C7-C9-C10 -69°, 9.93
- 3: C1-C2-O3-C4 -179°; C2-O3-C4-N5 0°; N5-C6-C7-O8 -172°; C6-C7-C9-C10 -64°, 12.37
- 4: C1-C2-O3-C4 -79°; C2-O3-C4-N5 -4°; N5-C6-C7-O8 180°; C6-C7-C9-C10 77°, 13.71
- 5: C1-C2-O3-C4 79°; C2-O3-C4-N5 1°; N5-C6-C7-O8 -179°; C6-C7-C9-C10 68°, 16.33